Bond strengths (computed, gas phase, 298.15 K, some bonds left out, from a machine-learned potential, ±0.02 eV)

**C#CCCCC1CC1**

bond: radicals formed; bond dissociation enthalpy (eV)
C-C: C#C[CH2] + [CH2]CC1CC1; 3.422
C-C: C#CC[CH2] + [CH2]C1CC1; 3.802
C-H: C#C[CH]CCC1CC1 + hydrogen atom, [H]; 3.878
C-H: C#CCC[CH]C1CC1 + hydrogen atom, [H]; 4.224
C-C: C#CCC[CH2] + [CH]1CC1; 4.281
C-H: C#CC[CH]CC1CC1 + hydrogen atom, [H]; 4.341
C-H: C#CCCC[C]1CC1 + hydrogen atom, [H]; 4.601
C-H: C#CCCCC1[CH]C1 + hydrogen atom, [H]; 4.712
C-C: [C]#C + [CH2]CCC1CC1; 5.443
C-H: [C]#CCCCC1CC1 + hydrogen atom, [H]; 5.768

**COCC(C)OO**

O-O: COCC(C)[O] + hydroxyl radical, [OH]; 1.961
C-O: C[CH]COC + [O]O; 3.150
C-O: methyl radical, [CH3] + CC(C[O])OO; 3.643
O-H: COCC(C)O[O] + hydrogen atom, [H]; 3.748
C-O: methoxy radical, C[O] + [CH2]C(C)OO; 3.781
C-H: CO[CH]C(C)OO + hydrogen atom, [H]; 4.171
C-H: [CH2]OCC(C)OO + hydrogen atom, [H]; 4.218
C-H: [CH2]C(COC)OO + hydrogen atom, [H]; 4.456